## Geometry (computed, isolated molecules, Å, at the energy minimum)

### NC(=O)[C@@H]1CC[C@H](CF)CC1, C8H14FNO

Rotational constants (GHz): 1.981, 0.642, 0.604

25
C8H14FNO
C 1.1388 -1.1709 2.3362
H 1.2463 -0.6323 3.2780
H 0.7056 -0.5394 -2.2595
H 0.2629 -1.8196 2.3910
H 1.9520 0.3734 1.1357
C 1.0312 -0.2201 1.1695
H -0.4371 1.6741 -1.9428
C 0.8921 -0.9697 -0.1520
F 2.2552 -1.9902 2.1969
H -1.0664 0.1269 1.5030
H -0.0179 1.2949 2.2963
H 1.6630 0.6235 -1.3676
N -1.9304 -0.5240 -2.4052
H -1.2907 -0.4387 -3.1704
C -1.7704 0.1947 -1.2580
H -2.8339 -0.9271 -2.5742
H 1.7496 -1.6253 -0.3002
H -1.2398 2.2707 0.3571
C -0.1560 0.7168 1.3802
H 0.0026 -1.6076 -0.1070
C -0.3455 1.6696 0.2022
H 0.5074 2.3511 0.1484
O -2.6391 0.2278 -0.4071
C -0.4428 0.9363 -1.1342
C 0.7634 0.0049 -1.3160

### NC(=O)[C@@H]1CC[C@@H](CF)CC1, C8H14FNO

Rotational constants (GHz): 2.869, 0.501, 0.474

25
C8H14FNO
H -2.4221 -0.1191 -1.0200
C -1.5659 -0.1088 -0.3423
H 0.5024 2.3541 0.9138
H 2.1195 0.4606 0.8949
H 0.5068 -1.4141 0.9815
H -3.0598 2.1730 -0.2329
H -1.9146 -0.5104 0.6159
C 0.7726 -0.9838 0.0096
H -2.4994 1.8060 1.4154
H -0.1517 0.9676 1.7721
H 1.5948 0.8426 -0.7377
O 2.2616 -1.6039 -1.7616
H 2.1640 -2.8790 1.1225
C 0.1457 1.3328 0.7824
H -0.8219 -2.0229 -1.0113
C -1.0765 1.3216 -0.1293
C -2.1945 2.1670 0.4306
N 2.4518 -2.7443 0.1738
C 1.8864 -1.7962 -0.6204
C 1.2574 0.4529 0.2254
H 3.2278 -3.2675 -0.1879
H -0.1546 -0.6535 -1.8834
F -1.7794 3.4851 0.5835
H -0.7910 1.7402 -1.1001
C -0.4595 -1.0000 -0.8943